## Calculated reaction thermochemistry (gas phase, 298.15 K, machine-learned potential, ±3 kJ/mol)

| reaction | type | reaction enthalpy (kJ/mol) | ΔG (kJ/mol) |
| --- | --- | --- | --- |
| CN=C(CCN)C1CC=CCC1 -> C=CC(CCN)=NC + C=CC=C (1,3-butadiene) | reverse of the Diels-Alder reaction with 1,3-butadiene | 154 | 94 |
| CN=C(CCN)CCCl -> C=CC(CCN)=NC + Cl (hydrogen chloride) | reverse of the addition of hydrogen chloride to the C=C bond | 54 | 12 |
| C=CC(=NC)C(Cl)CN + Cl (hydrogen chloride) -> C=CC(CCN)=NC + ClCl (chlorine) | reverse of the chlorination of a saturated carbon | 121 | 117 |
| C=CC (propene) + CN=CCCN -> C=CC(CCN)=NC + C (methane) | reverse of the exchange of groups with methane | -21 | -13 |
| CN=C(CCN)C(C)O -> C=CC(CCN)=NC + O (water) | reverse of the addition of water to the C=C bond | 48 | 4 |
| CN=C(CCN)CCO -> C=CC(CCN)=NC + O (water) | reverse of the addition of water to the C=C bond | 42 | -9 |
| CN=C(CCN)C(C)Br -> C=CC(CCN)=NC + Br (hydrogen bromide) | reverse of the addition of hydrogen bromide to the C=C bond | 69 | 24 |
| C=CC(CCN)NC -> C=CC(CCN)=NC + [H][H] (hydrogen) | reverse of the hydrogenation of the C=N bond | 73 | 36 |
| CC(=O)NC1CCCC1C(N)=O -> CC(=O)NC1CCCC1C#N + O (water) | reverse of the addition of water to the C≡N bond | 89 | 35 |
| CC(=O)O (acetic acid) + N#CC1CCCC1N -> CC(=O)NC1CCCC1C#N + O (water) | reverse of the hydrolysis of the C(=O)-N bond | -23 | -19 |
| CC(=O)NC1(Cl)CCCC1C#N + Cl (hydrogen chloride) -> CC(=O)NC1CCCC1C#N + ClCl (chlorine) | reverse of the chlorination of a saturated carbon | 123 | 118 |
| C#N (hydrogen cyanide) + CC(=O)NC1CCCC1C -> CC(=O)NC1CCCC1C#N + C (methane) | reverse of the exchange of groups with methane | -43 | -41 |
| CC(=O)NC1CC(Cl)CC1C#N + Cl (hydrogen chloride) -> CC(=O)NC1CCCC1C#N + ClCl (chlorine) | reverse of the chlorination of a saturated carbon | 124 | 117 |
| NC(=O)c1ccc2c(c1)C(Cl)CO2 + Cl (hydrogen chloride) -> NC(=O)c1ccc2c(c1)CCO2 + ClCl (chlorine) | reverse of the chlorination of a saturated carbon | 122 | 119 |
| NC(=O)c1cc2c(c([N+](=O)[O-])c1)OCC2 + O (water) -> NC(=O)c1ccc2c(c1)CCO2 + O[N+](=O)[O-] (nitric acid) | reverse of the nitration of the aromatic ring with nitric acid | 110 | 104 |
| NC(=O)c1ccc2c(c1)CC(Cl)O2 + Cl (hydrogen chloride) -> NC(=O)c1ccc2c(c1)CCO2 + ClCl (chlorine) | reverse of the chlorination of a saturated carbon | 135 | 131 |
| NC(=O)c1ccc2c(c1[N+](=O)[O-])CCO2 + O (water) -> NC(=O)c1ccc2c(c1)CCO2 + O[N+](=O)[O-] (nitric acid) | reverse of the nitration of the aromatic ring with nitric acid | 103 | 97 |
| Cc1ccc2c(c1)CCO2 + NC=O (formamide) -> NC(=O)c1ccc2c(c1)CCO2 + C (methane) | reverse of the exchange of groups with methane | -41 | -28 |
| NC(=O)c1ccc2c(c1Cl)CCO2 + Cl (hydrogen chloride) -> NC(=O)c1ccc2c(c1)CCO2 + ClCl (chlorine) | reverse of the chlorination of the aromatic ring | 114 | 112 |
| NC(=O)c1cc(Cl)c2c(c1)CCO2 + Cl (hydrogen chloride) -> NC(=O)c1ccc2c(c1)CCO2 + ClCl (chlorine) | reverse of the chlorination of the aromatic ring | 115 | 113 |
| N (ammonia) + O=C(O)c1ccc2c(c1)CCO2 -> NC(=O)c1ccc2c(c1)CCO2 + O (water) | reverse of the hydrolysis of the C(=O)-N bond | 3 | 2 |